**Bonds broken and formed, computed (isolated molecules, 298.15 K, bond dissociation enthalpies in kcal/mol, ±0.5 kcal/mol)**

OCc1nnon1 + C -> CCc1nnon1 + O
Broken: C-O in OCc1nnon1 82.9, C-H in C 104.7
Formed: C-C in CCc1nnon1 81.8, O-H in O 118.6
ΔH = 187.6 - 200.4 = -12.8 kcal/mol

OCc1nnsn1 + S -> Sc1nnsn1 + CO
Broken: C-C in OCc1nnsn1 105.1, S-H in S 90.9
Formed: C-S in Sc1nnsn1 92.3, C-H in CO 96.0
ΔH = 196.0 - 188.3 = 7.7 kcal/mol

OCc1nsnc1F + CCl -> CCO + Fc1nsnc1Cl
Broken: C-C in OCc1nsnc1F 102.7, C-Cl in CCl 83.6
Formed: C-C in CCO 87.0, C-Cl in Fc1nsnc1Cl 95.4
ΔH = 186.3 - 182.4 = 3.9 kcal/mol